## Bond strengths of NC1CCSCC1 (calculated, gas phase, 298.15 K, machine-learned potential, ±0.019 eV)

| bond | radicals formed | bond dissociation enthalpy (eV) |
| --- | --- | --- |
| N-H | [NH]C1CCSCC1 + hydrogen atom, [H] | 4.371 |
| C-H | NC1[CH]CSCC1 + hydrogen atom, [H] | 4.274 |
| C-H | NC1C[CH]SCC1 + hydrogen atom, [H] | 4.041 |
| C-H | N[C]1CCSCC1 + hydrogen atom, [H] | 3.946 |
| C-N | amino radical, [NH2] + [CH]1CCSCC1 | 3.756 |